## Isomers, calculated (gas phase, 298.15 K)

### C5H9N (±0.013 eV)

isomer: enthalpy above the lowest of these (eV)
CC(C)[C@H]1C=N1: 1.300
CC=C=CCN: 1.088
C/N=C/C1CC1: 0.795
C[C@H]1C=C(N)C1: 0.607
C=C(C)C(C)=N: 0.000

### C5H14N2O (±0.016 eV)

COC[C@H](N)CCN: 0.206
CN(C)[C@H](O)CCN: 0.000

### C8H13NO (±0.02 eV)

C#CCN(C)C(=O)CCC: 1.523
C#CCC(=O)N(C)CCC: 1.470
CC#CCN(C)C(=O)CC: 1.318
C=CCC(=O)N(C)CC=C: 1.015
CC(C)(C)CC(=O)CC#N: 0.000

### C11H19NO2 (±0.01 eV)

C[C@]1(C=O)CCC[C@](C)(/C=N\O)CC1: 0.124
C[C@]1(C=O)CCC[C@@](C)(/C=N\O)CC1: 0.113
C[C@]1(C=O)CCC[C@@](C)(/C=N/O)CC1: 0.015
C[C@]1(C=O)CCC[C@](C)(/C=N/O)CC1: 0.000

### C8H11BO3 (±0.01 eV)

C#CC/C=C/OCC(=C)B(O)O: 0.012
C#CC/C=C\OCC(=C)B(O)O: 0.000

### C12H19NO (±0.01 eV)

C(#C[C@H]1CCCN1)[C@@H]1CCCCOC1: 0.027
C(#C[C@H]1CCCN1)[C@H]1CCCCOC1: 0.000